# Conformers, computed (isolated molecules, atoms numbered as in the SMILES, hydrogens last, from a machine-learned potential, ±0.4 kJ/mol)

## CO[C@H]1CC[C@H](CO)C[C@H]1CN

conformer,shape,relative energy (kJ/mol)
1,C1-O2-C3-C4 170°; C5-C6-C7-O8 60°; C6-C7-O8-H24 67°; C9-C10-C11-N12 -61°; C10-C11-N12-H30 -65°; O2 on C3 equatorial; C7 on C6 equatorial; C11 on C10 axial,0.00
2,C1-O2-C3-C4 75°; C5-C6-C7-O8 61°; C6-C7-O8-H24 -180°; C9-C10-C11-N12 -152°; C10-C11-N12-H30 -179°; O2 on C3 equatorial; C7 on C6 equatorial; C11 on C10 axial; hydrogen bond N12-H···O2 2.19 Å,0.69
3,C1-O2-C3-C4 75°; C5-C6-C7-O8 59°; C6-C7-O8-H24 67°; C9-C10-C11-N12 -152°; C10-C11-N12-H30 -179°; O2 on C3 equatorial; C7 on C6 equatorial; C11 on C10 axial; hydrogen bond N12-H···O2 2.19 Å,1.23
4,C1-O2-C3-C4 170°; C5-C6-C7-O8 62°; C6-C7-O8-H24 -179°; C9-C10-C11-N12 -65°; C10-C11-N12-H30 -56°; O2 on C3 equatorial; C7 on C6 equatorial; C11 on C10 axial,2.02
5,C1-O2-C3-C4 170°; C5-C6-C7-O8 -64°; C6-C7-O8-H24 71°; C9-C10-C11-N12 -65°; C10-C11-N12-H30 61°; O2 on C3 equatorial; C7 on C6 equatorial; C11 on C10 axial,3.40

## CO[C@H]1CC[C@H](CO)C[C@@H]1CN

conformer,shape,relative energy (kJ/mol)
1,C1-O2-C3-C4 85°; C5-C6-C7-O8 176°; C6-C7-O8-H24 -179°; C9-C10-C11-N12 -62°; C10-C11-N12-H30 77°; O2 on C3 equatorial; C7 on C6 equatorial; C11 on C10 equatorial,0.00
2,C1-O2-C3-C4 73°; C5-C6-C7-O8 60°; C6-C7-O8-H24 66°; C9-C10-C11-N12 -69°; C10-C11-N12-H30 -82°; O2 on C3 equatorial; C7 on C6 equatorial; C11 on C10 equatorial,0.40
3,C1-O2-C3-C4 83°; C5-C6-C7-O8 62°; C6-C7-O8-H24 -180°; C9-C10-C11-N12 -62°; C10-C11-N12-H30 -164°; O2 on C3 equatorial; C7 on C6 equatorial; C11 on C10 equatorial,0.54
4,C1-O2-C3-C4 72°; C5-C6-C7-O8 -60°; C6-C7-O8-H24 -66°; C9-C10-C11-N12 -68°; C10-C11-N12-H30 -81°; O2 on C3 equatorial; C7 on C6 equatorial; C11 on C10 equatorial,0.83
5,C1-O2-C3-C4 75°; C5-C6-C7-O8 173°; C6-C7-O8-H24 64°; C9-C10-C11-N12 60°; C10-C11-N12-H30 163°; O2 on C3 equatorial; C7 on C6 equatorial; C11 on C10 equatorial,2.99